**Bonds broken and formed (calculated, isolated molecules, 298.15 K, bond dissociation enthalpies in kJ/mol, ±2 kJ/mol)**

CC(=O)Oc1ccnc(O)n1 + Cl → CCl + O=COc1ccnc(O)n1
Broken: C-C in CC(=O)Oc1ccnc(O)n1 387.1, Cl-H in Cl 431.1
Formed: C-Cl in CCl 349.7, C-H in O=COc1ccnc(O)n1 409.6
ΔH = 818.2 - 759.3 = 58.9 kJ/mol

CC(=O)c1ccnc(C(C)(C)C)n1 + S → CC(C)(C)c1nccc(S)n1 + CC=O
Broken: C-C in CC(=O)c1ccnc(C(C)(C)C)n1 384.8, S-H in S 380.5
Formed: C-S in CC(C)(C)c1nccc(S)n1 354.8, C-H in CC=O 372.9
ΔH = 765.3 - 727.7 = 37.6 kJ/mol